## Geometry, computed (isolated molecules, Å, at the energy minimum)

44
C12H22N6O4
C 0.75 1.62 -1.68
H 0.37 2.64 -1.62
C -1.54 -3.03 0.07
N 1.37 2.02 1.50
H -0.48 -0.69 1.46
C 2.14 1.72 2.70
O -1.25 1.80 0.82
H 1.78 4.06 1.66
H 0.30 1.15 -2.55
O 2.80 -1.54 -3.24
N -1.76 0.84 -1.23
C -1.15 -0.62 0.60
H 2.86 3.19 0.55
N 1.55 -1.57 -3.86
C 1.47 0.89 0.56
C 0.67 -1.96 -0.43
H -2.64 0.37 -1.07
H 1.83 1.67 -1.83
N 0.69 -1.72 -2.97
H -1.23 -3.26 1.09
H 2.05 2.54 3.40
C -3.05 -2.79 -0.02
H -0.45 1.99 1.35
O 1.33 -2.26 0.54
H -1.27 -3.88 -0.55
H 3.21 1.57 2.48
H -3.43 -3.08 -1.00
O -3.39 -1.41 0.12
H -3.58 -3.37 0.74
C -2.58 -0.79 1.11
H -1.97 1.82 -1.40
N 0.49 0.81 -0.50
C -0.92 0.74 -0.07
H 1.41 -0.01 1.17
H 1.76 0.81 3.17
N 2.64 -1.70 -1.91
H -1.17 -1.48 -1.37
C -0.82 -1.76 -0.38
C 1.35 -1.80 -1.76
H 2.46 0.88 0.08
H -2.60 -1.38 2.03
H -3.02 0.18 1.32
C 1.83 3.27 0.91
H 1.19 3.55 0.08
SMILES: CN(C)CN(C)[C@](N)(O)[C@H]1COCC[C@@H]1C(=O)c1nnon1